Enthalpies of homolysis of CC(CC[N+](=O)[O-])C1CC1 (calculated, isolated molecules, 298.15 K, ±2 kJ/mol):

| bond | radicals formed | enthalpy of homolysis (kJ/mol) |
| --- | --- | --- |
| C-N | [CH2]CC(C)C1CC1 + O=[N+][O-] | 263.7 |
| C-C | [CH3] + O=[N+]([O-])CC[CH]C1CC1 | 365.1 |
| C-C | C[CH]C1CC1 + [CH2]C[N+](=O)[O-] | 372.0 |
| C-C | [CH2]C(C)C1CC1 + [CH2][N+](=O)[O-] | 384.3 |
| C-H | C[C](CC[N+](=O)[O-])C1CC1 + [H] | 400.1 |
| C-H | CC(C[CH][N+](=O)[O-])C1CC1 + [H] | 405.7 |
| C-C | C[CH]CC[N+](=O)[O-] + [CH]1CC1 | 411.7 |
| C-H | CC([CH]C[N+](=O)[O-])C1CC1 + [H] | 417.4 |
| C-H | [CH2]C(CC[N+](=O)[O-])C1CC1 + [H] | 426.6 |
| C-H | CC(CC[N+](=O)[O-])[C]1CC1 + [H] | 444.8 |
| C-H | CC(CC[N+](=O)[O-])C1[CH]C1 + [H] | 455.4 |